Conformers, calculated (gas phase, atoms numbered as in the SMILES, hydrogens last, ±0.1 kcal/mol):

C=C(/C=C/S)C(F)(F)F:

| conformer | shape | ΔE (kcal/mol) |
| --- | --- | --- |
| 1 | C1-C2-C3-C4 -180°; C3-C4-S5-H14 0°; C1-C2-C6-F7 -121° | 0.00 |
| 2 | C1-C2-C3-C4 180°; C3-C4-S5-H14 179°; C1-C2-C6-F7 0° | 0.11 |
| 3 | C1-C2-C3-C4 -36°; C3-C4-S5-H14 -4°; C1-C2-C6-F7 -3° | 1.37 |
| 4 | C1-C2-C3-C4 -33°; C3-C4-S5-H14 158°; C1-C2-C6-F7 121° | 1.52 |

C=C(/C=C\S)C(F)(F)F:

| conformer | shape | ΔE (kcal/mol) |
| --- | --- | --- |
| 1 | C1-C2-C3-C4 -28°; C3-C4-S5-H14 -167°; C1-C2-C6-F7 -120° | 0.00 |
| 2 | C1-C2-C3-C4 -45°; C3-C4-S5-H14 -7°; C1-C2-C6-F7 -122° | 0.73 |
| 3 | C1-C2-C3-C4 -180°; C3-C4-S5-H14 -180°; C1-C2-C6-F7 0° | 2.84 |
| 4 | C1-C2-C3-C4 180°; C3-C4-S5-H14 2°; C1-C2-C6-F7 120° | 3.29 |

C=C(/C=C\S)CC#N:

| conformer | shape | ΔE (kcal/mol) |
| --- | --- | --- |
| 1 | C1-C2-C3-C4 180°; C3-C4-S5-H13 178°; C1-C2-C6-C7 0° | 0.00 |
| 2 | C1-C2-C3-C4 36°; C3-C4-S5-H13 166°; C1-C2-C6-C7 1° | 0.27 |
| 3 | C1-C2-C3-C4 -49°; C3-C4-S5-H13 -4°; C1-C2-C6-C7 -1° | 0.58 |
| 4 | C1-C2-C3-C4 -49°; C3-C4-S5-H13 -4°; C1-C2-C6-C7 -124° | 1.19 |
| 5 | C1-C2-C3-C4 -168°; C3-C4-S5-H13 -176°; C1-C2-C6-C7 -110° | 1.53 |

C=C(/C=C/S)CCl:

| conformer | shape | ΔE (kcal/mol) |
| --- | --- | --- |
| 1 | C1-C2-C3-C4 -180°; C3-C4-S5-H12 0°; C1-C2-C6-Cl7 111° | 0.00 |
| 2 | C1-C2-C3-C4 180°; C3-C4-S5-H12 -160°; C1-C2-C6-Cl7 111° | 0.12 |
| 3 | C1-C2-C3-C4 180°; C3-C4-S5-H12 0°; C1-C2-C6-Cl7 0° | 0.83 |
| 4 | C1-C2-C3-C4 -180°; C3-C4-S5-H12 180°; C1-C2-C6-Cl7 0° | 1.15 |
| 5 | C1-C2-C3-C4 -35°; C3-C4-S5-H12 -4°; C1-C2-C6-Cl7 -115° | 2.12 |